## Bonds broken and formed, calculated (gas phase, 298.15 K, bond dissociation enthalpies in kcal/mol, ±0.6 kcal/mol)

C=CCCC(C=C)S(C)(=O)=O + hydrogen bromide (Br) → C=CC(CBr)S(C)(=O)=O + propene (C=CC)
Broken: C-C in C=CCCC(C=C)S(C)(=O)=O 75.3, Br-H in hydrogen bromide (Br) 87.2
Formed: C-Br in C=CC(CBr)S(C)(=O)=O 68.1, C-H in propene (C=CC) 87.4
ΔH = 162.5 - 155.5 = 7.0 kcal/mol

C=CCCC(C=C)[Si](C)(C)C + hydrogen peroxide (OO) → C=CCCO + C=CC(O)[Si](C)(C)C
Broken: C-C in C=CCCC(C=C)[Si](C)(C)C 73.1, O-O in hydrogen peroxide (OO) 50.1
Formed: C-O in C=CCCO 95.5, C-O in C=CC(O)[Si](C)(C)C 76.9
ΔH = 123.2 - 172.4 = -49.2 kcal/mol

C=CCCC(C=C)c1ccc(C(F)(F)F)cc1 + hydrogen sulfide (S) → C=CCCS + C=CCc1ccc(C(F)(F)F)cc1
Broken: C-C in C=CCCC(C=C)c1ccc(C(F)(F)F)cc1 68.0, S-H in hydrogen sulfide (S) 90.9
Formed: C-S in C=CCCS 75.4, C-H in C=CCc1ccc(C(F)(F)F)cc1 78.4
ΔH = 158.9 - 153.8 = 5.1 kcal/mol

C=CCCC(C=C)c1ccccc1 + chlorine (ClCl) → C=CC(Cl)c1ccccc1 + C=CCCCl
Broken: C-C in C=CCCC(C=C)c1ccccc1 67.8, Cl-Cl in chlorine (ClCl) 57.8
Formed: C-Cl in C=CC(Cl)c1ccccc1 61.8, C-Cl in C=CCCCl 84.9
ΔH = 125.6 - 146.7 = -21.1 kcal/mol